# Computed reaction enthalpies from bond strengths (isolated molecules, 298.15 K, bond dissociation enthalpies in kJ/mol, ±2 kJ/mol)

CN(C)c1cc(C=O)[nH]n1 + hydrogen bromide (Br) → CN(C)c1cc(Br)[nH]n1 + formaldehyde (C=O); broken C-C in CN(C)c1cc(C=O)[nH]n1 444.6, Br-H in hydrogen bromide (Br) 364.7; formed C-Br in CN(C)c1cc(Br)[nH]n1 359.4, C-H in formaldehyde (C=O) 368.5; ΔH 809.3 - 727.9 = 81.4 kJ/mol

CN(C)c1cc(S)[nH]n1 + chlorine (ClCl) → CN(CCl)c1cc(S)[nH]n1 + hydrogen chloride (Cl); broken C-H in CN(C)c1cc(S)[nH]n1 382.7, Cl-Cl in chlorine (ClCl) 242.0; formed C-Cl in CN(CCl)c1cc(S)[nH]n1 332.9, H-Cl in hydrogen chloride (Cl) 431.1; ΔH 624.7 - 764.0 = -139.3 kJ/mol